Reaction enthalpies from bond strengths, calculated (gas phase, 298.15 K, bond dissociation enthalpies in kcal/mol, ±0.6 kcal/mol)

COC(=O)N1CCC(SC)CC1=O + hydrogen, [H][H] → COC(=O)N1CCCCC1=O + methanethiol, CS
Broken: C-S in COC(=O)N1CCC(SC)CC1=O 70.7, H-H in hydrogen, [H][H] 104.1
Formed: C-H in COC(=O)N1CCCCC1=O 97.8, S-H in methanethiol, CS 86.1
ΔH = 174.8 - 183.9 = -9.1 kcal/mol

COC1CCN(Br)C(=O)C1 + chloromethane, CCl → methane, C + O=C1CC(OCCl)CCN1Br
Broken: H-C in COC1CCN(Br)C(=O)C1 96.2, C-Cl in chloromethane, CCl 83.6
Formed: H-C in methane, C 104.7, C-Cl in O=C1CC(OCCl)CCN1Br 83.0
ΔH = 179.8 - 187.7 = -7.9 kcal/mol

COC1CCN(C(C)(C)C)C(=O)C1 + methane, C → ethane, CC + CC(C)(C)N1CCC(O)CC1=O
Broken: C-O in COC1CCN(C(C)(C)C)C(=O)C1 84.6, C-H in methane, C 104.7
Formed: C-C in ethane, CC 90.0, O-H in CC(C)(C)N1CCC(O)CC1=O 106.7
ΔH = 189.3 - 196.7 = -7.4 kcal/mol

COC1CCN(C(C)=O)C(=O)C1 + hydrogen peroxide, OO → acetic acid, CC(=O)O + COC1CCN(O)C(=O)C1
Broken: C-N in COC1CCN(C(C)=O)C(=O)C1 95.0, O-O in hydrogen peroxide, OO 50.1
Formed: C-O in acetic acid, CC(=O)O 109.3, N-O in COC1CCN(O)C(=O)C1 71.4
ΔH = 145.1 - 180.7 = -35.6 kcal/mol